Enthalpies of isomers (calculated, isolated molecules, 298.15 K)

C7H11NS (±0.19 kcal/mol):

isomer           relative enthalpy (kcal/mol)
CC#C/C=C/N(C)CS  0.3
CC#C/C=C\N(C)CS  0.0

C8H12OS (±0.5 kcal/mol):

isomer                                       relative enthalpy (kcal/mol)
C=C(C)[C@@H]1[C@@H]2[C@H]1[C@@H]2[S@@](C)=O  63.7
C[S@@](=O)[C@H]1C=C(C2CC2)C1                 51.8
C=CC[C@@H]1C=C([S@@](C)=O)C1                 51.2
S[C@@H]1CCC=C[C@H]1[C@H]1CO1                 19.9
CS[C@@H]1C=C(CC(C)=O)C1                      18.0
CO[C@H]1C=C[C@H](SC)C=C1                     17.7
C[S@@](=O)[C@H]1C=C[C@@H](C)C=C1             17.5
COC[C@H]1C=C[C@H](S)C=C1                     17.0
CSC1=C[C@@H](CC(C)=O)C1                      15.6
OCC[C@H]1C=C[C@@H](S)C=C1                    7.0
CS[C@@H]1CCC=C[C@H]1C=O                      0.3
CS[C@@H]1C=CCC[C@H]1C=O                      0.0

C6H9F4NO (±0.2 kcal/mol):

isomer                 relative enthalpy (kcal/mol)
CN(/C=C\CF)COC(F)(F)F  3.9
CN(/C=C/CF)COC(F)(F)F  0.0